Isomers (computed, isolated molecules, 298.15 K):

**C8H15BO2 (±0.9 kJ/mol)**

{"isomer": "OB(O)[C@H]1C[C@@H]2CCC[C@H]1C2", "delta_h_relative_to_the_lowest_isomer_listed_kj_per_mol": 0.4}
{"isomer": "OB(O)[C@H]1C[C@H]2CCC[C@@H]1C2", "delta_h_relative_to_the_lowest_isomer_listed_kj_per_mol": 0.0}

**C11H12O4S (±3 kJ/mol)**

{"isomer": "COc1ccc(C(=C=O)CS(C)(=O)=O)cc1", "delta_h_relative_to_the_lowest_isomer_listed_kj_per_mol": 195.8}
{"isomer": "CS(=O)(=O)C(=O)CC(=O)Cc1ccccc1", "delta_h_relative_to_the_lowest_isomer_listed_kj_per_mol": 113.5}
{"isomer": "CS(=O)(=O)COC(=O)/C=C/c1ccccc1", "delta_h_relative_to_the_lowest_isomer_listed_kj_per_mol": 104.1}
{"isomer": "COc1ccc(COC(=S)CC(=O)O)cc1", "delta_h_relative_to_the_lowest_isomer_listed_kj_per_mol": 78.3}
{"isomer": "COC(=O)COC(=O)c1cccc(SC)c1", "delta_h_relative_to_the_lowest_isomer_listed_kj_per_mol": 13.6}
{"isomer": "COC(=O)c1cc(SC)cc(C(=O)OC)c1", "delta_h_relative_to_the_lowest_isomer_listed_kj_per_mol": 0.0}

**C8H11FS (±1.9 kJ/mol)**

{"isomer": "C=C[C@H](S/C=C\\F)C(=C)C", "delta_h_relative_to_the_lowest_isomer_listed_kj_per_mol": 97.4}
{"isomer": "CS[C@@H]1C=C[C@@H](CF)C=C1", "delta_h_relative_to_the_lowest_isomer_listed_kj_per_mol": 0.0}

**C7H11BrO2 (±1.9 kJ/mol)**

{"isomer": "COC(=O)[C@H]1CC[C@H](Br)C1", "delta_h_relative_to_the_lowest_isomer_listed_kj_per_mol": 65.1}
{"isomer": "CC(=O)O[C@H]1CCC[C@@H]1Br", "delta_h_relative_to_the_lowest_isomer_listed_kj_per_mol": 49.4}
{"isomer": "CC(=O)O[C@H]1CC[C@H](Br)C1", "delta_h_relative_to_the_lowest_isomer_listed_kj_per_mol": 48.2}
{"isomer": "O=C(O)C[C@H]1CC[C@@H](Br)C1", "delta_h_relative_to_the_lowest_isomer_listed_kj_per_mol": 21.1}
{"isomer": "O=C(O)[C@@H]1CC[C@@H](Br)CC1", "delta_h_relative_to_the_lowest_isomer_listed_kj_per_mol": 0.2}
{"isomer": "O=C(O)[C@H]1CCC[C@H](Br)C1", "delta_h_relative_to_the_lowest_isomer_listed_kj_per_mol": 0.0}

**C8H15NO (±0.8 kJ/mol)**

{"isomer": "CO/C(C)=N\\CC1CCC1", "delta_h_relative_to_the_lowest_isomer_listed_kj_per_mol": 18.5}
{"isomer": "CO/C(C)=N/CC1CCC1", "delta_h_relative_to_the_lowest_isomer_listed_kj_per_mol": 0.0}

**C13H14O (±1 kJ/mol)**

{"isomer": "C(=C/[C@H]1CO1)/c1cccc(C2CC2)c1", "delta_h_relative_to_the_lowest_isomer_listed_kj_per_mol": 5.0}
{"isomer": "C(=C\\[C@H]1CO1)/c1cccc(C2CC2)c1", "delta_h_relative_to_the_lowest_isomer_listed_kj_per_mol": 0.0}